**Geometry, calculated (gas phase, Å, at the energy minimum)**

38
C15H21NS
H 0.197 -3.827 -3.182
C -0.145 0.475 2.195
H -0.385 -0.333 0.213
H -3.216 0.440 -1.076
S -2.551 -0.181 1.161
H 0.685 3.122 -0.622
H -1.312 2.505 0.808
C -1.448 -0.976 -2.368
N 2.861 2.350 0.891
C -2.202 -1.435 -1.291
H -0.144 -0.510 2.666
H -1.536 0.058 -2.678
H -1.139 -4.659 -1.270
H 1.782 -0.605 0.666
H 1.088 1.423 -0.755
H -4.100 -0.931 -0.418
C 2.282 0.032 1.397
C 1.429 2.263 1.194
C -1.223 -3.627 -1.580
H 2.744 -0.624 2.133
H 1.117 3.156 1.740
H 3.366 0.736 -0.363
C -0.867 0.411 0.853
C -0.472 -3.160 -2.656
C 1.283 0.997 2.055
H -2.647 -3.128 -0.053
H 1.656 1.243 3.054
C -2.078 -2.770 -0.901
H 4.316 0.841 1.106
C -3.106 -0.501 -0.539
C -0.586 -1.833 -3.049
H -0.007 -1.462 -3.883
H -0.708 1.142 2.855
H -1.378 1.743 -0.773
C -0.821 1.768 0.165
H 3.331 2.731 1.702
C 3.312 0.956 0.703
C 0.627 2.167 -0.099
SMILES: c1ccc(CS[C@H]2CC[C@@H]3NCC[C@@H]3C2)cc1